**Geometry and vibrations, computed (gas phase, Å, at the energy minimum)**

CP(C)c1ncnc(S(=O)(=O)NC=O)n1, C6H9N4O3PS

Harmonic vibrations (cm^-1): 20, 39, 50, 97, 113, 117, 157, 170, 194, 204, 216, 238, 259, 274, 279, 330, 375, 396, 410, 441, 473, 580, 604, 641, 666, 688, 736, 747, 824, 830, 839, 894, 926, 934, 975, 1001, 1011, 1038, 1138, 1163, 1204, 1247, 1267, 1319, 1324, 1337, 1340, 1421, 1424, 1465, 1466, 1467, 1475, 1481, 1540, 1588, 1792, 3038, 3042, 3075, 3127, 3130, 3144, 3151, 3200, 3578
Zero-point energy: 4.571 eV
Entropy at 298.15 K (vibrations below 60 cm^-1 counted as 60): 528.6 J/(mol K)
Rotational constants (GHz): 0.755, 0.372, 0.271

24
CP(C)c1ncnc(S(=O)(=O)NC=O)n1
C 1.7877 2.6827 -1.3983
P 0.1884 2.2805 -0.6008
C 0.6728 2.0877 1.1534
C 0.0608 0.5248 -1.0818
N 0.3305 0.1947 -2.3540
C 0.1382 -1.0810 -2.6680
N -0.3063 -2.0354 -1.8439
C -0.5462 -1.5829 -0.6256
S -1.0740 -2.8072 0.5847
O -2.0287 -3.6622 -0.0182
O 0.1199 -3.2741 1.1992
N -1.8723 -1.9108 1.6988
C -1.2236 -1.0500 2.5850
O -1.8118 -0.1996 3.1964
N -0.3900 -0.3530 -0.1680
H 1.6728 2.6105 -2.4770
H 2.5880 2.0184 -1.0746
H 2.0465 3.7094 -1.1439
H 1.5152 1.4078 1.2763
H -0.1736 1.7243 1.7322
H 0.9476 3.0717 1.5319
H 0.3583 -1.3794 -3.6840
H -2.8462 -1.7178 1.5076
H -0.1538 -1.2590 2.6728

CP(C)c1ncnc2c1[C@H](OCc1ccccc1)NCC2, C16H20N3OP

Harmonic vibrations (cm^-1): 16, 36, 41, 51, 60, 77, 105, 147, 166, 167, 183, 206, 219, 231, 244, 277, 288, 340, 357, 384, 394, 410, 437, 447, 492, 497, 558, 560, 581, 615, 628, 638, 691, 712, 723, 731, 764, 774, 815, 829, 835, 852, 865, 874, 890, 919, 924, 933, 939, 976, 984, 992, 997, 1009, 1017, 1022, 1048, 1048, 1080, 1091, 1108, 1144, 1174, 1187, 1197, 1203, 1229, 1238, 1247, 1258, 1275, 1282, 1307, 1325, 1333, 1342, 1358, 1369, 1381, 1386, 1402, 1437, 1459, 1464, 1471, 1473, 1476, 1486, 1488, 1500, 1507, 1516, 1532, 1586, 1602, 1633, 1653, 2993, 3017, 3030, 3038, 3039, 3047, 3089, 3102, 3106, 3119, 3126, 3138, 3143, 3171, 3175, 3182, 3187, 3197, 3208, 3566
Zero-point energy: 9.230 eV
Entropy at 298.15 K (vibrations below 60 cm^-1 counted as 60): 601.6 J/(mol K)
Rotational constants (GHz): 0.510, 0.192, 0.153

41
CP(C)c1ncnc2c1[C@H](OCc1ccccc1)NCC2
C 0.1404 2.0793 3.0205
P -0.3983 0.3214 2.9812
C -1.3256 0.2563 4.5579
C -1.8014 0.5505 1.7961
N -2.9356 1.0969 2.2521
C -3.9033 1.2905 1.3572
N -3.8618 1.0223 0.0565
C -2.7301 0.4719 -0.3988
C -1.6630 0.1902 0.4535
C -0.3951 -0.4379 -0.0622
O 0.5933 0.6074 -0.0145
C 1.9225 0.1299 0.1519
C 2.4626 -0.5791 -1.0626
C 2.5896 0.1057 -2.2731
C 3.0446 -0.5503 -3.4085
C 3.3835 -1.9012 -3.3467
C 3.2680 -2.5876 -2.1450
C 2.8079 -1.9264 -1.0079
N -0.6231 -1.0141 -1.3548
C -1.2191 -0.0728 -2.2960
C -2.6547 0.1647 -1.8645
H 0.8902 2.2026 3.8016
H -0.7049 2.7372 3.2238
H 0.5826 2.3383 2.0604
H -2.0518 1.0628 4.6299
H -0.6054 0.3259 5.3731
H -1.8428 -0.6982 4.6417
H -4.8221 1.7245 1.7304
H -0.0679 -1.2308 0.6162
H 2.5174 1.0180 0.3645
H 1.9680 -0.5295 1.0245
H 2.3154 1.1518 -2.3203
H 3.1388 -0.0124 -4.3415
H 3.7370 -2.4117 -4.2312
H 3.5292 -3.6349 -2.0907
H 2.7081 -2.4635 -0.0729
H 0.2306 -1.4131 -1.7170
H -0.6705 0.8762 -2.3285
H -1.1886 -0.5116 -3.2912
H -3.1175 0.9840 -2.4138
H -3.2470 -0.7336 -2.0512

CP(C)c1ncnc2ccccc12, C10H11N2P

Harmonic vibrations (cm^-1): 50, 77, 144, 170, 173, 183, 200, 241, 265, 286, 383, 432, 447, 466, 525, 548, 582, 670, 677, 693, 736, 776, 814, 830, 834, 845, 887, 892, 923, 972, 977, 986, 1006, 1008, 1038, 1107, 1166, 1181, 1256, 1279, 1304, 1317, 1333, 1359, 1400, 1438, 1458, 1462, 1475, 1479, 1487, 1526, 1582, 1609, 1661, 3034, 3042, 3122, 3132, 3136, 3146, 3182, 3183, 3191, 3205, 3213
Zero-point energy: 5.158 eV
Entropy at 298.15 K (vibrations below 60 cm^-1 counted as 60): 447.9 J/(mol K)
Rotational constants (GHz): 1.271, 0.575, 0.422

24
CP(C)c1ncnc2ccccc12
C -0.5414 0.8829 2.4687
P 0.7630 1.5286 1.3375
C 0.1708 3.2448 1.1420
C 0.1338 0.7960 -0.2312
N -0.4369 1.5911 -1.1135
C -0.8915 1.0205 -2.2618
N -0.8575 -0.2428 -2.5958
C -0.2563 -1.0804 -1.7018
C -0.1712 -2.4573 -2.0090
C 0.4601 -3.3122 -1.1425
C 1.0351 -2.8297 0.0547
C 0.9537 -1.4991 0.3765
C 0.2915 -0.5992 -0.4927
H -1.5400 1.1115 2.0967
H -0.4079 1.3501 3.4440
H -0.4427 -0.1938 2.5910
H 0.7391 3.7423 0.3595
H 0.3431 3.7653 2.0840
H -0.8849 3.2815 0.8813
H -1.3437 1.7044 -2.9684
H -0.6068 -2.7985 -2.9369
H 0.5304 -4.3648 -1.3782
H 1.5478 -3.5149 0.7142
H 1.4126 -1.1261 1.2820